Calculated bond dissociation enthalpies of C#CCN(C)C(=O)CC(=O)OC (isolated molecules, 298.15 K, ±0.5 kcal/mol):

bond	radicals formed	bond dissociation enthalpy (kcal/mol)
C-H	[C]#CCN(C)C(=O)CC(=O)OC + [H]	133.3
C-C	[C]#C + [CH2]N(C)C(=O)CC(=O)OC	115.8
C-O	C#CCN(C)C(=O)C[C]=O + C[O]	100.3
C-H	C#CCN(C)C(=O)CC(=O)O[CH2] + [H]	99.9
C-H	C#CCN(C)C(=O)[CH]C(=O)OC + [H]	94.9
C-H	C#CCN([CH2])C(=O)CC(=O)OC + [H]	93.7
C-N	C#CC[N]C + COC(=O)C[C]=O	92.5
C-C	C#CCN(C)C([CH2])=O + CO[C]=O	89.2
C-N	C#CC[N]C(=O)CC(=O)OC + [CH3]	89.1
C-O	C#CCN(C)C(=O)CC([O])=O + [CH3]	88.6
C-H	C#C[CH]N(C)C(=O)CC(=O)OC + [H]	82.4
C-C	C#CCN(C)[C]=O + [CH2]C(=O)OC	80.5
C-N	C#C[CH2] + C[N]C(=O)CC(=O)OC	77.4